# Reaction thermochemistry, calculated (isolated molecules, 298.15 K, machine-learned potential, ±0.6 kcal/mol)

reaction,type,heat of reaction (kcal/mol),Gibbs energy of reaction (kcal/mol),log10 K
C1=CCNC=C1 + hydrogen bromide (Br) -> BrC1C=CCNC1,addition of hydrogen bromide to the C=C bond,-10.9,-0.1,0.0
C1=CCNC=C1 + chlorine (ClCl) -> ClC1C=CC=CN1 + hydrogen chloride (Cl),chlorination of a saturated carbon,-39.4,-39.1,28.6
CC#CN1C=CC=CC1 + water (O) -> CC#CN1C=CC(O)CC1,addition of water to the C=C bond,-9.1,2.1,-1.5
CC#CN1C=CC=CC1 + hydrogen bromide (Br) -> CC#CN1C=CCC(Br)C1,addition of hydrogen bromide to the C=C bond,-15.0,-4.1,3.0